Heats of reaction (calculated, isolated molecules, 298.15 K, from a machine-learned potential, ±0.04 eV):

| reaction | type | ΔH (eV) |
| --- | --- | --- |
| CS(=O)(=O)c1cccc(C=CCN)c1 + O (water) ⇌ CS(=O)(=O)c1cccc(C(O)CCN)c1 | addition of water to the C=C bond | -0.495 |
| CS(=O)(=O)c1cccc(C=CCN)c1 + O[N+](=O)[O-] (nitric acid) ⇌ CS(=O)(=O)c1cc(C=CCN)ccc1[N+](=O)[O-] + O (water) | nitration of the aromatic ring with nitric acid | -0.999 |
| CS(=O)(=O)c1cccc(C=CCN)c1 + BrBr (bromine) ⇌ CS(=O)(=O)c1cccc(C(Br)C(Br)CN)c1 | addition of bromine to the C=C bond | -1.164 |
| CS(=O)(=O)c1cccc(C=CCN)c1 + ClCl (chlorine) ⇌ CS(=O)(=O)c1ccc(Cl)c(C=CCN)c1 + Cl (hydrogen chloride) | chlorination of the aromatic ring | -1.241 |
| CS(=O)(=O)c1cccc(C=CCN)c1 + Br (hydrogen bromide) ⇌ CS(=O)(=O)c1cccc(C(Br)CCN)c1 | addition of hydrogen bromide to the C=C bond | -0.662 |
| CS(=O)(=O)c1cccc(C=CCN)c1 + Cl (hydrogen chloride) ⇌ CS(=O)(=O)c1cccc(CC(Cl)CN)c1 | addition of hydrogen chloride to the C=C bond | -0.680 |
| CS(=O)(=O)c1cccc(C=CCN)c1 + [H][H] (hydrogen) ⇌ CS(=O)(=O)c1cccc(CCCN)c1 | hydrogenation of the C=C bond | -1.202 |
| CS(=O)(=O)c1cccc(C=CCN)c1 + O (water) ⇌ CS(=O)(=O)c1cccc(CC(O)CN)c1 | addition of water to the C=C bond | -0.495 |
| CS(=O)(=O)c1cccc(C=CC[N+](=O)[O-])c1 + O[N+](=O)[O-] (nitric acid) ⇌ CS(=O)(=O)c1ccc([N+](=O)[O-])c(C=CC[N+](=O)[O-])c1 + O (water) | nitration of the aromatic ring with nitric acid | -1.036 |
| CS(=O)(=O)c1cccc(C=CC[N+](=O)[O-])c1 + ClCl (chlorine) ⇌ O=[N+]([O-])CC=Cc1cccc(S(=O)(=O)CCl)c1 + Cl (hydrogen chloride) | chlorination of a saturated carbon | -0.998 |
| CS(=O)(=O)c1cccc(C=CC[N+](=O)[O-])c1 + ClCl (chlorine) ⇌ CS(=O)(=O)c1ccc(Cl)c(C=CC[N+](=O)[O-])c1 + Cl (hydrogen chloride) | chlorination of the aromatic ring | -1.216 |
| CS(=O)(=O)c1cccc(C=CC[N+](=O)[O-])c1 + O[N+](=O)[O-] (nitric acid) ⇌ CS(=O)(=O)c1cc(C=CC[N+](=O)[O-])cc([N+](=O)[O-])c1 + O (water) | nitration of the aromatic ring with nitric acid | -1.193 |
| CS(=O)(=O)c1cccc(C=CC[N+](=O)[O-])c1 + C=CC=C (1,3-butadiene) ⇌ CS(=O)(=O)c1cccc(C2CC=CCC2C[N+](=O)[O-])c1 | Diels-Alder reaction with 1,3-butadiene | -1.789 |
| CS(=O)(=O)c1cccc(C=CC[N+](=O)[O-])c1 + BrBr (bromine) ⇌ CS(=O)(=O)c1cccc(C(Br)C(Br)C[N+](=O)[O-])c1 | addition of bromine to the C=C bond | -1.048 |
| CS(=O)(=O)c1cccc(C=CC[N+](=O)[O-])c1 + Br (hydrogen bromide) ⇌ CS(=O)(=O)c1cccc(C(Br)CC[N+](=O)[O-])c1 | addition of hydrogen bromide to the C=C bond | -0.691 |
| CS(=O)(=O)c1cccc(C=CC[N+](=O)[O-])c1 + [H][H] (hydrogen) ⇌ CS(=O)(=O)c1cccc(CCC[N+](=O)[O-])c1 | hydrogenation of the C=C bond | -1.278 |
| CSCC=Cc1cccc(C(=O)O)c1 + O[N+](=O)[O-] (nitric acid) ⇌ CSCC=Cc1cc(C(=O)O)cc([N+](=O)[O-])c1 + O (water) | nitration of the aromatic ring with nitric acid | -1.268 |
| CSCC=Cc1cccc(C(=O)O)c1 + Cl (hydrogen chloride) ⇌ CSCCC(Cl)c1cccc(C(=O)O)c1 | addition of hydrogen chloride to the C=C bond | -0.499 |
| CSCC=Cc1cccc(C(=O)O)c1 + Br (hydrogen bromide) ⇌ CSCCC(Br)c1cccc(C(=O)O)c1 | addition of hydrogen bromide to the C=C bond | -0.591 |
| CSCC=Cc1cccc(C(=O)O)c1 + Cl (hydrogen chloride) ⇌ CSCC(Cl)Cc1cccc(C(=O)O)c1 | addition of hydrogen chloride to the C=C bond | -0.545 |
| CSCC=Cc1cccc(C(=O)O)c1 ⇌ CSCC=Cc1ccccc1 + O=C=O (carbon dioxide) | loss of carbon dioxide | -0.170 |
| CSCC=Cc1cccc(C(=O)O)c1 + C (methane) ⇌ C=CCSC + Cc1cccc(C(=O)O)c1 | exchange of groups with methane | 0.309 |
| CSCC=Cc1cccc(C(=O)O)c1 + CO (methanol) ⇌ COC(=O)c1cccc(C=CCSC)c1 + O (water) | esterification with methanol | -0.215 |
| CSCC=Cc1cccc(C(=O)O)c1 + BrBr (bromine) ⇌ CSCC(Br)C(Br)c1cccc(C(=O)O)c1 | addition of bromine to the C=C bond | -1.051 |
| CSCC=Cc1cccc(C(C)C)c1 + BrBr (bromine) ⇌ CSCC(Br)C(Br)c1cccc(C(C)C)c1 | addition of bromine to the C=C bond | -1.067 |
| CSCC=Cc1cccc(C(C)C)c1 + Br (hydrogen bromide) ⇌ CSCC(Br)Cc1cccc(C(C)C)c1 | addition of hydrogen bromide to the C=C bond | -0.633 |
| CSCC=Cc1cccc(C(C)C)c1 + O (water) ⇌ CSCC(O)Cc1cccc(C(C)C)c1 | addition of water to the C=C bond | -0.369 |
| CSCC=Cc1cccc(C(C)C)c1 + Br (hydrogen bromide) ⇌ CSCCC(Br)c1cccc(C(C)C)c1 | addition of hydrogen bromide to the C=C bond | -0.620 |
| CSCC=Cc1cccc(C(C)C)c1 + Cl (hydrogen chloride) ⇌ CSCC(Cl)Cc1cccc(C(C)C)c1 | addition of hydrogen chloride to the C=C bond | -0.551 |
| CSCC=Cc1cccc(C(C)C)c1 + O (water) ⇌ CSCCC(O)c1cccc(C(C)C)c1 | addition of water to the C=C bond | -0.310 |
| CSCC=Cc1cccc(C(C)C)c1 + C (methane) ⇌ C=Cc1cccc(C(C)C)c1 + CCSC | exchange of groups with methane | 0.285 |
| CSCC=Cc1cccc(C(C)C)c1 + ClCl (chlorine) ⇌ CC(C)c1cccc(C=CCSCCl)c1 + Cl (hydrogen chloride) | chlorination of a saturated carbon | -1.240 |